Proton affinities, computed (isolated molecules, 298.15 K, ±2 kJ/mol)

**Cc1ccc(C(=O)O)cc1**

ion formed	atom	proton affinity (kJ/mol)
Cc1ccc(C(O)=[OH+])cc1	O	838

**O[SiH2]OCc1ccc(C(F)(F)F)cc1**

ion formed	atom	proton affinity (kJ/mol)
O[SiH2][OH+]Cc1ccc(C(F)(F)F)cc1	O	799
[OH2+][SiH2]OCc1ccc(C(F)(F)F)cc1	O	784

**COC(=O)COC(=O)c1cccc(O)c1**

ion formed	atom	proton affinity (kJ/mol)
COC(=O)COC(=[OH+])c1cccc(O)c1	O	876
COC(=O)C[OH+]C(=O)c1cccc(O)c1	O	798
COC(=O)COC(=O)c1cccc([OH2+])c1	O	743

**C=CC(CC)OC(=O)CCC**

ion formed	atom	proton affinity (kJ/mol)
C=CC(CC)OC(=[OH+])CCC	O	861
C=CC(CC)[OH+]C(=O)CCC	O	786